Computed geometry (gas phase, Å, at the energy minimum)

C[C@@H](O)CCC(N)=O, C5H11NO2:

Rotational constants (GHz): 3.779, 1.252, 1.115

19
C[C@@H](O)CCC(N)=O
C 1.68 1.97 -0.34
C 0.73 0.80 -0.52
O 1.32 -0.08 -1.47
C 0.47 0.10 0.81
C -0.19 -1.28 0.66
C -1.41 -1.22 -0.24
N -2.61 -1.15 0.38
O -1.31 -1.21 -1.46
H 2.65 1.60 -0.02
H 1.80 2.50 -1.28
H 1.30 2.66 0.41
H -0.22 1.17 -0.92
H 0.60 -0.64 -1.79
H 1.42 -0.04 1.33
H -0.15 0.75 1.43
H -0.45 -1.67 1.64
H 0.51 -1.96 0.20
H -2.69 -1.20 1.38
H -3.44 -1.09 -0.19

NCc1ccc(Cl)cn1, C6H7ClN2:

Rotational constants (GHz): 4.841, 0.686, 0.607

16
NCc1ccc(Cl)cn1
N -0.76 0.31 2.50
C 0.37 -0.30 1.81
C 0.26 -0.17 0.32
C -0.56 0.78 -0.28
C -0.60 0.87 -1.67
C 0.20 -0.00 -2.39
Cl 0.21 0.04 -4.12
C 0.99 -0.92 -1.72
N 1.02 -1.01 -0.39
H -1.58 -0.28 2.41
H -0.57 0.38 3.49
H 1.27 0.22 2.13
H 0.53 -1.36 2.03
H -1.16 1.44 0.34
H -1.22 1.59 -2.18
H 1.62 -1.61 -2.28

C#CC[C@@H](C=C)O/C=C\F, C8H9FO:

Rotational constants (GHz): 2.850, 0.630, 0.559

19
C#CC[C@@H](C=C)O/C=C\F
C 1.02 -2.47 2.78
C 1.11 -1.93 1.71
C 1.19 -1.27 0.41
C -0.06 -0.43 0.12
C -0.25 0.67 1.12
C -0.13 1.96 0.84
O 0.12 0.06 -1.20
C -1.02 0.48 -1.81
C -1.01 1.12 -2.98
F 0.14 1.40 -3.62
H 0.96 -2.95 3.73
H 1.29 -2.01 -0.38
H 2.06 -0.62 0.37
H -0.93 -1.09 0.14
H -0.46 0.34 2.13
H -0.26 2.71 1.61
H 0.08 2.31 -0.16
H -1.96 0.28 -1.32
H -1.90 1.44 -3.49